# Geometry and vibrations (computed, gas phase, Å, at the energy minimum)

## CC(C)c1c(OC(F)(F)F)ccc2c[nH]nc12, C11H11F3N2O

Vibrational wavenumbers, cm⁻¹: 36, 61, 72, 80, 107, 168, 179, 225, 239, 245, 250, 310, 314, 334, 398, 410, 456, 503, 544, 555, 580, 613, 631, 638, 645, 661, 680, 718, 762, 787, 816, 827, 886, 905, 941, 948, 966, 978, 983, 1049, 1082, 1141, 1144, 1177, 1187, 1202, 1223, 1234, 1260, 1299, 1310, 1334, 1356, 1366, 1394, 1400, 1419, 1427, 1479, 1495, 1505, 1509, 1511, 1523, 1565, 1603, 1674, 3038, 3040, 3086, 3111, 3115, 3131, 3136, 3201, 3221, 3274, 3669
Zero-point energy: 133.4 kcal/mol
Entropy at 298.15 K (vibrations below 60 cm^-1 counted as 60): 506.8 J/(mol K)
Rotational constants (GHz): 0.807, 0.354, 0.277

28
C11H11F3N2O
C 2.79 0.11 0.13
N 0.17 -2.30 -0.48
C -2.24 -0.26 -1.09
H -3.33 -0.21 -1.02
C -0.12 0.06 0.21
H -1.83 -1.97 1.07
H -1.91 0.46 -1.83
C 0.64 1.17 0.50
H 1.16 -3.98 -1.00
H -3.21 -0.91 1.40
O -0.01 2.34 0.94
F -0.88 2.87 -1.04
C 0.64 -1.09 -0.15
C -0.20 3.30 0.02
H 2.54 2.14 0.75
C -1.63 0.04 0.28
C 2.07 -1.07 -0.19
N 1.27 -3.02 -0.73
H -1.71 -0.72 2.31
H -1.95 1.03 0.59
C -2.12 -0.96 1.33
H 3.86 0.14 0.12
F 0.95 3.79 -0.45
C 2.06 1.21 0.48
H 3.38 -2.82 -0.75
H -1.96 -1.26 -1.42
F -0.87 4.28 0.59
C 2.43 -2.35 -0.58

## C=CCC(=O)/C=C\[C@H](O)OC, C8H12O3

Vibrational wavenumbers, cm⁻¹: 30, 54, 80, 97, 125, 130, 183, 204, 266, 270, 324, 369, 412, 482, 512, 548, 563, 604, 630, 757, 776, 891, 934, 944, 959, 1003, 1006, 1016, 1040, 1098, 1107, 1142, 1161, 1187, 1210, 1241, 1242, 1322, 1325, 1346, 1374, 1408, 1441, 1451, 1473, 1486, 1496, 1523, 1672, 1699, 1735, 2975, 3013, 3017, 3070, 3105, 3146, 3153, 3169, 3182, 3190, 3241, 3748
Zero-point energy: 119.2 kcal/mol
Entropy at 298.15 K (vibrations below 60 cm^-1 counted as 60): 461.0 J/(mol K)
Rotational constants (GHz): 2.793, 0.447, 0.428

23
C8H12O3
H 0.15 -2.95 -4.16
O -0.27 -1.35 -3.00
H 1.58 -2.00 -3.68
O 1.36 0.01 -2.17
H -1.92 1.65 -0.26
H 0.32 -1.34 -1.04
H -1.70 0.44 -2.33
C -0.11 0.91 0.72
C -0.01 0.55 4.31
C 0.62 -2.40 -3.35
H -1.59 0.96 2.25
H 1.69 0.30 -1.31
H -1.01 0.18 4.46
O 1.02 0.46 0.59
C 0.33 1.17 3.18
C 0.15 -0.65 -1.88
H -0.81 2.48 1.92
H 1.35 1.53 3.04
H 0.71 0.40 5.10
C -1.07 1.00 -0.41
C -0.62 1.41 2.05
H 0.79 -3.07 -2.50
C -0.95 0.32 -1.55

## C=Cc1nnc([C@H](C)[C@]23CC[C@@H](F)NCC[C@@H]2CCNC3)cc1N, C18H28FN5

Vibrational wavenumbers, cm⁻¹: 29, 33, 44, 73, 87, 102, 130, 138, 168, 179, 187, 210, 215, 226, 233, 246, 260, 274, 300, 314, 329, 339, 356, 362, 392, 401, 420, 443, 457, 477, 482, 490, 524, 527, 538, 566, 577, 584, 624, 628, 647, 660, 688, 738, 756, 769, 784, 808, 816, 830, 883, 886, 892, 897, 927, 944, 960, 973, 982, 989, 997, 1017, 1030, 1037, 1048, 1054, 1061, 1079, 1093, 1105, 1108, 1113, 1132, 1142, 1172, 1175, 1180, 1188, 1195, 1215, 1226, 1233, 1242, 1252, 1265, 1280, 1303, 1310, 1322, 1330, 1339, 1340, 1347, 1359, 1370, 1373, 1380, 1384, 1390, 1407, 1409, 1411, 1427, 1435, 1444, 1449, 1467, 1474, 1483, 1493, 1495, 1500, 1508, 1510, 1514, 1514, 1526, 1527, 1587, 1630, 1667, 1682, 2922, 2931, 2989, 3016, 3035, 3042, 3042, 3048, 3072, 3075, 3079, 3081, 3085, 3096, 3104, 3108, 3120, 3121, 3128, 3133, 3154, 3165, 3184, 3256, 3539, 3576, 3595, 3682
Zero-point energy: 285.8 kcal/mol
Entropy at 298.15 K (vibrations below 60 cm^-1 counted as 60): 637.2 J/(mol K)
Rotational constants (GHz): 0.315, 0.188, 0.153

52
C18H28FN5
C 4.14 0.69 2.61
H 4.40 0.37 -1.24
N 4.29 0.64 -0.28
H -0.60 3.46 0.79
H 0.27 0.45 -1.75
H -1.98 1.07 -3.41
C -0.78 1.34 0.88
C -2.42 -1.58 -1.11
C -1.19 -0.75 -0.72
H -1.40 -1.23 2.06
H -3.61 -3.01 -0.29
H 5.16 0.64 0.22
C -2.21 -0.66 1.59
H -0.52 -2.37 0.51
C 0.39 -2.70 -1.37
C -3.32 -1.58 1.12
H 5.11 0.91 4.46
H -3.20 -0.88 -1.45
H 3.78 -0.39 4.37
C -1.68 0.18 0.42
C -0.97 2.67 0.14
H 2.20 -0.58 -1.41
H -2.04 2.87 -0.01
N -0.23 2.77 -1.12
C -1.63 1.21 -2.39
H -2.19 -2.24 -1.95
C -0.91 2.54 -2.33
H -0.20 2.65 -3.15
H 0.30 3.63 -1.17
H 1.14 -3.39 -0.97
H 4.73 1.47 2.14
H -2.58 0.66 0.02
H -3.65 -2.24 1.93
C 2.18 -0.55 -0.33
H -2.52 1.29 -1.77
H -0.61 -0.65 -2.79
N 2.11 -0.56 2.40
H -1.00 1.52 1.93
H -4.19 -0.95 0.84
C 3.12 0.04 1.77
C 1.13 -1.11 0.39
H 0.83 -2.19 -2.22
F -1.90 3.53 -2.58
H 0.28 1.09 0.84
H -2.61 0.01 2.36
C 4.36 0.38 3.89
C -0.72 0.04 -1.95
H -0.44 -3.31 -1.73
N -2.87 -2.40 0.01
C -0.07 -1.75 -0.26
C 3.22 0.04 0.37
N 1.12 -1.14 1.73

## C[C@H](CO)CCC(N)=O, C6H13NO2

Vibrational wavenumbers, cm⁻¹: 46, 59, 174, 179, 209, 215, 242, 260, 295, 360, 417, 495, 509, 548, 581, 620, 658, 778, 806, 895, 927, 960, 969, 1035, 1082, 1105, 1107, 1136, 1192, 1212, 1229, 1285, 1313, 1341, 1380, 1393, 1411, 1420, 1436, 1454, 1469, 1490, 1504, 1511, 1518, 1630, 1750, 2979, 3029, 3035, 3039, 3052, 3073, 3083, 3100, 3101, 3111, 3609, 3727, 3751
Zero-point energy: 121.9 kcal/mol
Entropy at 298.15 K (vibrations below 60 cm^-1 counted as 60): 414.7 J/(mol K)
Rotational constants (GHz): 2.098, 1.229, 0.975

22
C6H13NO2
H -1.55 -1.70 0.23
H 0.68 -2.37 0.47
N 2.84 -0.56 0.26
C -1.37 0.38 -0.22
C -0.88 -0.89 0.49
C -1.40 0.22 -1.74
C 0.54 -1.33 0.15
H -1.97 -0.66 -2.03
H 0.46 1.54 -0.21
H 3.61 -0.12 0.74
O -0.60 1.92 1.53
H -1.01 2.49 -0.36
H -0.94 -0.75 1.56
H 0.03 1.33 1.95
O 1.44 0.03 1.92
H 0.73 -1.32 -0.93
C -0.57 1.63 0.15
H -1.87 1.09 -2.21
C 1.63 -0.55 0.86
H 3.00 -1.06 -0.58
H -0.40 0.13 -2.16
H -2.39 0.55 0.13